Bonds broken and formed (calculated, gas phase, 298.15 K, bond dissociation enthalpies in kcal/mol, ±0.5 kcal/mol)

O=CC=CCOO + hydrogen bromide (Br) → O=CC=CCBr + hydrogen peroxide (OO): ΔH -0.8 kcal/mol
  broken: C-O in O=CC=CCOO 51.6, Br-H in hydrogen bromide (Br) 87.2
  formed: C-Br in O=CC=CCBr 52.7, O-H in hydrogen peroxide (OO) 86.9

OCCC=CCOO + hydrogen peroxide (OO) → OCO + OCC=CCOO: ΔH -54.4 kcal/mol
  broken: C-C in OCCC=CCOO 73.4, O-O in hydrogen peroxide (OO) 50.1
  formed: C-O in OCO 98.7, C-O in OCC=CCOO 79.2

OOCC=CBr + hydrogen ([H][H]) → OCC=CBr + water (O): ΔH -75.5 kcal/mol
  broken: O-O in OOCC=CBr 44.2, H-H in hydrogen ([H][H]) 104.1
  formed: O-H in OCC=CBr 105.2, O-H in water (O) 118.6

OOCC=CCF + chloromethane (CCl) → methyl hydroperoxide (COO) + FCC=CCCl: ΔH 1.4 kcal/mol
  broken: O-C in OOCC=CCF 55.1, C-Cl in chloromethane (CCl) 83.6
  formed: O-C in methyl hydroperoxide (COO) 68.0, C-Cl in FCC=CCCl 69.3

OOCC=CCl + hydrogen sulfide (S) → OOCC=CS + hydrogen chloride (Cl): ΔH -4.3 kcal/mol
  broken: C-Cl in OOCC=CCl 95.3, S-H in hydrogen sulfide (S) 90.9
  formed: C-S in OOCC=CS 87.5, Cl-H in hydrogen chloride (Cl) 103.0